**Conformers, computed (gas phase, atoms numbered as in the SMILES, hydrogens last, machine-learned potential, ±0.4 kJ/mol)**

CP(C)CC(=O)C(=O)C[SiH3]

{"conformer": "1", "shape": "C1-P2-C4-C5 47°; P2-C4-C5-O6 84°; C4-C5-C7-O8 -3°; C5-C7-C9-Si10 -85°", "delta_e_kj_per_mol": 0.00}
{"conformer": "2", "shape": "C1-P2-C4-C5 43°; P2-C4-C5-O6 83°; C4-C5-C7-O8 -4°; C5-C7-C9-Si10 87°", "delta_e_kj_per_mol": 1.56}
{"conformer": "3", "shape": "C1-P2-C4-C5 177°; P2-C4-C5-O6 89°; C4-C5-C7-O8 -14°; C5-C7-C9-Si10 88°", "delta_e_kj_per_mol": 6.02}
{"conformer": "4", "shape": "C1-P2-C4-C5 -73°; P2-C4-C5-O6 -84°; C4-C5-C7-O8 11°; C5-C7-C9-Si10 85°", "delta_e_kj_per_mol": 7.64}
{"conformer": "5", "shape": "C1-P2-C4-C5 -71°; P2-C4-C5-O6 -82°; C4-C5-C7-O8 4°; C5-C7-C9-Si10 -88°", "delta_e_kj_per_mol": 9.33}

CN(/C=C/C1CCC1)Cc1cccs1

{"conformer": "1", "shape": "C1-N2-C3-C4 7°; C3-C4-C5-C6 129°; C1-N2-C9-C10 60°; N2-C9-C10-C11 -116°", "delta_e_kj_per_mol": 0.00}
{"conformer": "2", "shape": "C1-N2-C3-C4 8°; C3-C4-C5-C6 -126°; C1-N2-C9-C10 -66°; N2-C9-C10-C11 136°", "delta_e_kj_per_mol": 0.43}
{"conformer": "3", "shape": "C1-N2-C3-C4 -7°; C3-C4-C5-C6 -131°; C1-N2-C9-C10 -62°; N2-C9-C10-C11 -69°", "delta_e_kj_per_mol": 2.05}
{"conformer": "4", "shape": "C1-N2-C3-C4 -8°; C3-C4-C5-C6 -129°; C1-N2-C9-C10 -70°; N2-C9-C10-C11 -90°", "delta_e_kj_per_mol": 2.67}
{"conformer": "5", "shape": "C1-N2-C3-C4 -7°; C3-C4-C5-C6 -121°; C1-N2-C9-C10 -61°; N2-C9-C10-C11 -58°", "delta_e_kj_per_mol": 5.18}

C=C[C@H](N/C=C\CN)c1ccc(C)cc1

{"conformer": "1", "shape": "C1-C2-C3-N4 -122°; C2-C3-N4-C5 63°; C3-N4-C5-C6 157°; C5-C6-C7-N8 -49°; C6-C7-N8-H25 -180°; hydrogen bond N4-H···N8 2.14 Å", "delta_e_kj_per_mol": 0.00}
{"conformer": "2", "shape": "C1-C2-C3-N4 -117°; C2-C3-N4-C5 -65°; C3-N4-C5-C6 152°; C5-C6-C7-N8 -43°; C6-C7-N8-H25 -177°; hydrogen bond N4-H···N8 2.11 Å", "delta_e_kj_per_mol": 3.58}
{"conformer": "3", "shape": "C1-C2-C3-N4 8°; C2-C3-N4-C5 180°; C3-N4-C5-C6 -146°; C5-C6-C7-N8 -44°; C6-C7-N8-H25 -174°; hydrogen bond N4-H···N8 2.19 Å", "delta_e_kj_per_mol": 4.42}
{"conformer": "4", "shape": "C1-C2-C3-N4 10°; C2-C3-N4-C5 75°; C3-N4-C5-C6 149°; C5-C6-C7-N8 40°; C6-C7-N8-H25 176°; hydrogen bond N4-H···N8 2.18 Å", "delta_e_kj_per_mol": 6.54}
{"conformer": "5", "shape": "C1-C2-C3-N4 -119°; C2-C3-N4-C5 174°; C3-N4-C5-C6 -145°; C5-C6-C7-N8 120°; C6-C7-N8-H25 64°", "delta_e_kj_per_mol": 10.25}

CC(=O)O[C@H](CC(F)F)C(=O)O

{"conformer": "1", "shape": "C1-C2-O4-C5 -176°; C2-O4-C5-C6 -173°; O4-C5-C6-C7 61°; C5-C6-C7-F8 179°; O4-C5-C10-O11 17°", "delta_e_kj_per_mol": 0.00}
{"conformer": "2", "shape": "C1-C2-O4-C5 -176°; C2-O4-C5-C6 -173°; O4-C5-C6-C7 168°; C5-C6-C7-F8 -62°; O4-C5-C10-O11 21°", "delta_e_kj_per_mol": 5.75}
{"conformer": "3", "shape": "C1-C2-O4-C5 -178°; C2-O4-C5-C6 -169°; O4-C5-C6-C7 76°; C5-C6-C7-F8 -62°; O4-C5-C10-O11 13°", "delta_e_kj_per_mol": 7.47}
{"conformer": "4", "shape": "C1-C2-O4-C5 -177°; C2-O4-C5-C6 -175°; O4-C5-C6-C7 -179°; C5-C6-C7-F8 79°; O4-C5-C10-O11 30°", "delta_e_kj_per_mol": 9.59}
{"conformer": "5", "shape": "C1-C2-O4-C5 176°; C2-O4-C5-C6 -96°; O4-C5-C6-C7 65°; C5-C6-C7-F8 170°; O4-C5-C10-O11 176°", "delta_e_kj_per_mol": 11.43}

C[C@H](O[C@@](C)(N)OC1(C)CNC1)B(O)O

{"conformer": "1", "shape": "C1-C2-O3-C4 159°; C2-O3-C4-C5 170°; O3-C4-N6-H23 -65°; O3-C4-O7-C8 -154°; C4-O7-C8-C9 -59°", "delta_e_kj_per_mol": 0.00}
{"conformer": "2", "shape": "C1-C2-O3-C4 -170°; C2-O3-C4-C5 -176°; O3-C4-N6-H23 54°; O3-C4-O7-C8 -171°; C4-O7-C8-C9 -57°; hydrogen bond O14-H···N11 1.96 Å", "delta_e_kj_per_mol": 13.56}
{"conformer": "3", "shape": "C1-C2-O3-C4 127°; C2-O3-C4-C5 177°; O3-C4-N6-H23 51°; O3-C4-O7-C8 -156°; C4-O7-C8-C9 -60°; hydrogen bond O15-H···O7 1.89 Å", "delta_e_kj_per_mol": 15.50}
{"conformer": "4", "shape": "C1-C2-O3-C4 120°; C2-O3-C4-C5 -65°; O3-C4-N6-H23 58°; O3-C4-O7-C8 -34°; C4-O7-C8-C9 -60°", "delta_e_kj_per_mol": 27.36}
{"conformer": "5", "shape": "C1-C2-O3-C4 119°; C2-O3-C4-C5 67°; O3-C4-N6-H23 57°; O3-C4-O7-C8 162°; C4-O7-C8-C9 -95°", "delta_e_kj_per_mol": 44.76}

C=C[C@H](CN)OC(=O)CC(=O)OC

{"conformer": "1", "shape": "C1-C2-C3-C4 -115°; C2-C3-C4-N5 -177°; C3-C4-N5-H20 -55°; C2-C3-O6-C7 -136°; C3-O6-C7-O8 4°; hydrogen bond N5-H···O11 2.24 Å", "delta_e_kj_per_mol": 0.00}
{"conformer": "2", "shape": "C1-C2-C3-C4 -109°; C2-C3-C4-N5 68°; C3-C4-N5-H20 65°; C2-C3-O6-C7 -156°; C3-O6-C7-O8 4°", "delta_e_kj_per_mol": 8.00}
{"conformer": "3", "shape": "C1-C2-C3-C4 -134°; C2-C3-C4-N5 -59°; C3-C4-N5-H20 175°; C2-C3-O6-C7 -86°; C3-O6-C7-O8 -2°", "delta_e_kj_per_mol": 8.21}
{"conformer": "4", "shape": "C1-C2-C3-C4 -109°; C2-C3-C4-N5 69°; C3-C4-N5-H20 -54°; C2-C3-O6-C7 -155°; C3-O6-C7-O8 0°", "delta_e_kj_per_mol": 8.77}
{"conformer": "5", "shape": "C1-C2-C3-C4 -114°; C2-C3-C4-N5 -171°; C3-C4-N5-H20 -62°; C2-C3-O6-C7 -145°; C3-O6-C7-O8 9°", "delta_e_kj_per_mol": 10.06}